Computed bonds broken and formed (gas phase, 298.15 K, bond dissociation enthalpies in kJ/mol, ±2 kJ/mol)

CC(C)(C)C(CO)C(=O)NC[N+](=O)[O-] + OO (hydrogen peroxide) -> CC(C)(C)C(CO)C(=O)O + O=[N+]([O-])CNO: ΔH -102.4 kJ/mol
  broken: C-N in CC(C)(C)C(CO)C(=O)NC[N+](=O)[O-] 408.5, O-O in OO (hydrogen peroxide) 209.5
  formed: C-O in CC(C)(C)C(CO)C(=O)O 453.7, N-O in O=[N+]([O-])CNO 266.7

CC(=O)N1CCC(F)CC1 + CCl (chloromethane) -> C (methane) + CC(=O)N1CCC(F)CC1Cl: ΔH -33.9 kJ/mol
  broken: H-C in CC(=O)N1CCC(F)CC1 394.7, C-Cl in CCl (chloromethane) 349.7
  formed: H-C in C (methane) 438.0, C-Cl in CC(=O)N1CCC(F)CC1Cl 340.3

C#Cc1nc(SC)n[nH]1 + Cl (hydrogen chloride) -> CSc1n[nH]c(Cl)n1 + C#C (acetylene): ΔH 57.8 kJ/mol
  broken: C-C in C#Cc1nc(SC)n[nH]1 599.9, Cl-H in Cl (hydrogen chloride) 431.1
  formed: C-Cl in CSc1n[nH]c(Cl)n1 416.0, C-H in C#C (acetylene) 557.2

Cc1ccc(C(F)F)cc1 + F (hydrogen fluoride) -> CF (fluoromethane) + FC(F)c1ccccc1 (difluoromethylbenzene): ΔH 69.9 kJ/mol
  broken: C-C in Cc1ccc(C(F)F)cc1 433.2, F-H in F (hydrogen fluoride) 570.3
  formed: C-F in CF (fluoromethane) 461.5, C-H in FC(F)c1ccccc1 (difluoromethylbenzene) 472.1